Computed bonds broken and formed (gas phase, 298.15 K, bond dissociation enthalpies in kcal/mol, ±0.5 kcal/mol)

CSCNCSC + chloromethane, CCl -> methane, C + CSCNCSCCl; broken H-C in CSCNCSC 94.6, C-Cl in chloromethane, CCl 83.6; formed H-C in methane, C 104.7, C-Cl in CSCNCSCCl 77.1; ΔH 178.2 - 181.8 = -3.6 kcal/mol